Computed forces (±9 meV/Å), one bond to hydrogen stretched or pressed. Atoms in the order of the SMILES, hydrogens last

molecule	bond	relaxed length (Å)	length (Å)	force on H, away from its neighbour (meV/Å)	energy above the relaxed shape (meV)
Cc1ccc(-c2nccc(CC(=O)O)n2)cc1	O14–H27	0.982	0.864	7682	388
C[S@](=O)[C@@H](O)/C=C\N	C1–H10	1.090	1.416	-4544	1004